Calculated bond strengths (gas phase, 298.15 K, from a machine-learned potential, ±2 kJ/mol)

C=CSC(C=C)CCO:

bond: radicals formed | bond dissociation enthalpy (kJ/mol)
- C-S: C=C[S] + C=C[CH]CCO | 228
- C-C: C=C[CH]SC=C + [CH2]CO | 302
- C-H: C=CS[C](C=C)CCO + hydrogen atom, [H] | 343
- C-S: vinyl radical, [CH]=C + C=CC([S])CCO | 361
- C-C: [CH2]C(C=C)SC=C + [CH2]O | 362
- C-C: C=CS[CH]CCO + vinyl radical, [CH]=C | 391
- C-O: [CH2]CC(C=C)SC=C + hydroxyl radical, [OH] | 393
- C-H: C=CSC(C=C)C[CH]O + hydrogen atom, [H] | 400
- C-H: C=CSC([CH]CO)C=C + hydrogen atom, [H] | 412
- C-H: C=[C]SC(C=C)CCO + hydrogen atom, [H] | 434
- O-H: C=CSC(C=C)CC[O] + hydrogen atom, [H] | 438
- C-H: C=[C]C(CCO)SC=C + hydrogen atom, [H] | 455
- C-H: [CH]=CC(CCO)SC=C + hydrogen atom, [H] | 464
- C-H: [CH]=CSC(C=C)CCO + hydrogen atom, [H] | 464

C=CSC(C=C)CCl:

- C-S: C=C[S] + C=C[CH]CCl | 224
- C-C: C=C[CH]SC=C + [CH2]Cl | 292
- C-H: C=CS[C](C=C)CCl + hydrogen atom, [H] | 342
- C-Cl: [CH2]C(C=C)SC=C + chlorine atom, [Cl] | 349
- C-S: vinyl radical, [CH]=C + C=CC([S])CCl | 359
- C-C: C=CS[CH]CCl + vinyl radical, [CH]=C | 387
- C-H: C=CSC([CH]Cl)C=C + hydrogen atom, [H] | 409
- C-H: C=[C]SC(C=C)CCl + hydrogen atom, [H] | 432
- C-H: C=[C]C(CCl)SC=C + hydrogen atom, [H] | 457
- C-H: [CH]=CSC(C=C)CCl + hydrogen atom, [H] | 464
- C-H: [CH]=CC(CCl)SC=C + hydrogen atom, [H] | 467

C=CSC(C=C)COC:

- C-S: C=C[S] + C=C[CH]COC | 226
- C-C: C=C[CH]SC=C + [CH2]OC | 284
- C-H: C=CS[C](C=C)COC + hydrogen atom, [H] | 342
- C-O: C=CSC(C=C)C[O] + methyl radical, [CH3] | 350
- C-O: [CH2]C(C=C)SC=C + methoxy radical, C[O] | 354
- C-S: vinyl radical, [CH]=C + C=CC([S])COC | 358
- C-C: C=CS[CH]COC + vinyl radical, [CH]=C | 392
- C-H: C=CSC([CH]OC)C=C + hydrogen atom, [H] | 394
- C-H: [CH2]OCC(C=C)SC=C + hydrogen atom, [H] | 403
- C-H: C=[C]SC(C=C)COC + hydrogen atom, [H] | 435
- C-H: C=[C]C(COC)SC=C + hydrogen atom, [H] | 456
- C-H: [CH]=CSC(C=C)COC + hydrogen atom, [H] | 464
- C-H: [CH]=CC(COC)SC=C + hydrogen atom, [H] | 466

C=CSC(C=C)P(C)C:

- C-S: C=C[S] + C=C[CH]P(C)C | 220
- C-P: C=C[CH]SC=C + C[P]C | 231
- C-P: C=CSC(C=C)[P]C + methyl radical, [CH3] | 314
- C-H: C=CS[C](C=C)P(C)C + hydrogen atom, [H] | 341
- C-S: vinyl radical, [CH]=C + C=CC([S])P(C)C | 354
- C-C: C=CS[CH]P(C)C + vinyl radical, [CH]=C | 380
- C-H: [CH2]P(C)C(C=C)SC=C + hydrogen atom, [H] | 410
- C-H: C=[C]SC(C=C)P(C)C + hydrogen atom, [H] | 432
- C-H: C=[C]C(SC=C)P(C)C + hydrogen atom, [H] | 451
- C-H: [CH]=CSC(C=C)P(C)C + hydrogen atom, [H] | 466
- C-H: [CH]=CC(SC=C)P(C)C + hydrogen atom, [H] | 467

C=CSC(C=C)S(C)=O:

- C-S: C=C[CH]SC=C + C[S]=O | 147
- C-S: C=C[S] + C=C[CH]S(C)=O | 221
- C-S: C=CSC(C=C)[S]=O + methyl radical, [CH3] | 230
- C-H: C=CS[C](C=C)S(C)=O + hydrogen atom, [H] | 341
- C-S: vinyl radical, [CH]=C + C=CC([S])S(C)=O | 356
- C-C: C=CS[CH]S(C)=O + vinyl radical, [CH]=C | 390
- C-H: [CH2]S(=O)C(C=C)SC=C + hydrogen atom, [H] | 426
- C-H: C=[C]SC(C=C)S(C)=O + hydrogen atom, [H] | 440
- C-H: C=[C]C(SC=C)S(C)=O + hydrogen atom, [H] | 451
- C-H: [CH]=CC(SC=C)S(C)=O + hydrogen atom, [H] | 464
- C-H: [CH]=CSC(C=C)S(C)=O + hydrogen atom, [H] | 466

C=CSC(C=C)SC:

- C-S: C=C[S] + C=C[CH]SC | 206
- C-S: C=C[CH]SC=C + C[S] | 229
- C-S: C=CSC([S])C=C + methyl radical, [CH3] | 304
- C-H: C=CS[C](C=C)SC + hydrogen atom, [H] | 332
- C-S: vinyl radical, [CH]=C + C=CC([S])SC | 350
- C-C: C=CS[CH]SC + vinyl radical, [CH]=C | 377
- C-H: [CH2]SC(C=C)SC=C + hydrogen atom, [H] | 398
- C-H: C=[C]SC(C=C)SC + hydrogen atom, [H] | 433
- C-H: C=[C]C(SC)SC=C + hydrogen atom, [H] | 455
- C-H: [CH]=CSC(C=C)SC + hydrogen atom, [H] | 465
- C-H: [CH]=CC(SC)SC=C + hydrogen atom, [H] | 466

C=CSC(N)C=C:

- C-S: C=C[S] + C=C[CH]N | 201
- C-N: C=C[CH]SC=C + amino radical, [NH2] | 293
- C-H: C=CS[C](N)C=C + hydrogen atom, [H] | 323
- C-S: vinyl radical, [CH]=C + C=CC(N)[S] | 362
- C-C: C=CS[CH]N + vinyl radical, [CH]=C | 384
- N-H: C=CSC([NH])C=C + hydrogen atom, [H] | 421
- C-H: C=[C]SC(N)C=C + hydrogen atom, [H] | 428
- C-H: C=[C]C(N)SC=C + hydrogen atom, [H] | 457
- C-H: [CH]=CSC(N)C=C + hydrogen atom, [H] | 463
- C-H: [CH]=CC(N)SC=C + hydrogen atom, [H] | 468

C=CSC(O)C=C:

- C-S: C=C[S] + C=C[CH]O | 210
- C-O: C=C[CH]SC=C + hydroxyl radical, [OH] | 327
- C-H: C=CS[C](O)C=C + hydrogen atom, [H] | 336
- C-S: vinyl radical, [CH]=C + C=CC(O)[S] | 361
- C-C: C=CS[CH]O + vinyl radical, [CH]=C | 394
- O-H: C=CSC([O])C=C + hydrogen atom, [H] | 430
- C-H: C=[C]SC(O)C=C + hydrogen atom, [H] | 439
- C-H: C=[C]C(O)SC=C + hydrogen atom, [H] | 460
- C-H: [CH]=CSC(O)C=C + hydrogen atom, [H] | 465
- C-H: [CH]=CC(O)SC=C + hydrogen atom, [H] | 469